# Proton affinities of CC1CC(C(=O)OCBr)CCN1 (computed, isolated molecules, 298.15 K, ±0.5 kcal/mol)

{"ion_formed": "CC1CC(C(=O)OCBr)CC[NH2+]1", "atom": "N", "proton_affinity_kcal_per_mol": 229.0}